Calculated reaction enthalpies from bond strengths (isolated molecules, 298.15 K, bond dissociation enthalpies in kcal/mol, ±0.5 kcal/mol):

CC(CCl)C1CC1 + chloromethane (CCl) → CC(C)CCl + chlorocyclopropane (ClC1CC1)
Broken: C-C in CC(CCl)C1CC1 96.5, C-Cl in chloromethane (CCl) 83.6
Formed: C-C in CC(C)CCl 87.5, C-Cl in chlorocyclopropane (ClC1CC1) 91.7
ΔH = 180.1 - 179.2 = 0.9 kcal/mol

NCN1CCC(N)C1 + bromine (BrBr) → NCBr + NC1CCN(Br)C1
Broken: C-N in NCN1CCC(N)C1 73.1, Br-Br in bromine (BrBr) 46.0
Formed: C-Br in NCBr 68.1, N-Br in NC1CCN(Br)C1 45.3
ΔH = 119.1 - 113.4 = 5.7 kcal/mol

CC=NCCl + hydrogen peroxide (OO) → CC=NO + OCCl
Broken: N-C in CC=NCCl 72.6, O-O in hydrogen peroxide (OO) 50.1
Formed: N-O in CC=NO 61.7, C-O in OCCl 94.6
ΔH = 122.7 - 156.3 = -33.6 kcal/mol

CCCC(Br)S(C)=O + ammonia (N) → NBr + CCCCS(C)=O
Broken: Br-C in CCCC(Br)S(C)=O 68.5, N-H in ammonia (N) 107.2
Formed: Br-N in NBr 52.1, C-H in CCCCS(C)=O 98.2
ΔH = 175.7 - 150.3 = 25.4 kcal/mol